# Conformers, calculated (gas phase, atoms numbered as in the SMILES, hydrogens last, from a machine-learned potential, ±0.4 kJ/mol)

## BrCOCBr

| conformer | shape | relative energy (kJ/mol) |
| --- | --- | --- |
| 1 | Br1-C2-O3-C4 67°; C2-O3-C4-Br5 67° | 0.0 |
| 2 | Br1-C2-O3-C4 -161°; C2-O3-C4-Br5 -69° | 18.0 |
| 3 | Br1-C2-O3-C4 179°; C2-O3-C4-Br5 -180° | 38.2 |

## BrCOCCc1ccccc1

| conformer | shape | relative energy (kJ/mol) |
| --- | --- | --- |
| 1 | Br1-C2-O3-C4 -73°; C2-O3-C4-C5 -179°; O3-C4-C5-C6 180°; C4-C5-C6-C7 -96° | 0.0 |
| 2 | Br1-C2-O3-C4 -72°; C2-O3-C4-C5 -171°; O3-C4-C5-C6 66°; C4-C5-C6-C7 93° | 0.3 |
| 3 | Br1-C2-O3-C4 73°; C2-O3-C4-C5 179°; O3-C4-C5-C6 67°; C4-C5-C6-C7 91° | 2.2 |
| 4 | Br1-C2-O3-C4 73°; C2-O3-C4-C5 79°; O3-C4-C5-C6 179°; C4-C5-C6-C7 -85° | 4.6 |
| 5 | Br1-C2-O3-C4 -66°; C2-O3-C4-C5 -57°; O3-C4-C5-C6 -51°; C4-C5-C6-C7 120° | 5.9 |